Computed enthalpies of isomers (isolated molecules, 298.15 K)

**C11H19F3N4O (±0.8 kcal/mol)**

| isomer | ΔH relative to the lowest isomer listed (kcal/mol) |
| --- | --- |
| FC(F)(F)O[C@@H]1CC[C@H](CN2CN[C@@H]3NCN[C@@H]32)C1 | 0.0 |
| CN(C)[C@@H](O)Cc1nnc(C(C)(C)C)n1C(F)(F)F | 2.9 |

**C5H9FO (±0.17 kcal/mol)**

| isomer | ΔH relative to the lowest isomer listed (kcal/mol) |
| --- | --- |
| O[C@@H]1CCC[C@H]1F | 0.5 |
| O[C@@H]1CCC[C@@H]1F | 0.0 |

**C5H7N5O3S (±0.6 kcal/mol)**

| isomer | ΔH relative to the lowest isomer listed (kcal/mol) |
| --- | --- |
| COC(=O)NNc1nc(C(N)=O)ns1 | 14.9 |
| NC(=O)c1nc(S(N)(=O)=O)cnc1N | 0.0 |
| CC(=O)NCNc1nsc([N+](=O)[O-])n1 | 72.3 |
| NN(C[C@@H](C=O)c1nnns1)C(=O)O | 56.5 |